A relaxed molecule, calculated positions (Å). Atoms in the order of the SMILES, hydrogens last

## C/N=C(/[SiH3])CSC

atom x y z
C1 1.035 -1.851 -0.871
N2 -0.327 -1.343 -0.726
C3 -0.615 -0.565 0.249
Si4 -2.393 0.079 0.254
C5 0.347 -0.046 1.289
S6 0.401 1.761 1.194
C7 1.061 1.941 -0.471
H8 1.076 -2.480 -1.754
H9 1.334 -2.448 -0.008
H10 1.755 -1.039 -0.992
H11 -2.521 1.226 -0.663
H12 -3.277 -1.011 -0.194
H13 -2.771 0.501 1.619
H14 -0.032 -0.264 2.289
H15 1.351 -0.456 1.201
H16 0.423 1.441 -1.198
H17 1.079 3.006 -0.688
H18 2.075 1.550 -0.529

Bonds of each atom but hydrogen, with their lengths:
C1: N2 1.461, H8 1.085, H9 1.091, H10 1.092
N2: C1 1.461, C3 1.280
C3: N2 1.280, Si4 1.891, C5 1.509
Si4: C3 1.891, H11 1.474, H12 1.473, H13 1.478
C5: C3 1.509, S6 1.810, H14 1.091, H15 1.088
S6: C5 1.810, C7 1.800
C7: S6 1.800, H16 1.089, H17 1.087, H18 1.088